## Calculated reaction enthalpies from bond strengths (gas phase, 298.15 K, bond dissociation enthalpies in kJ/mol, machine-learned potential, ±1.9 kJ/mol)

C#CCC1C=C1 + OO → C#CO + OCC1C=C1; broken C-C in C#CCC1C=C1 504.7, O-O in OO 209.5; formed C-O in C#CO 512.3, C-O in OCC1C=C1 375.9; ΔH 714.2 - 888.2 = -174.0 kJ/mol

CSCC(C)(C)C + O → CSCC(C)(C)O + C; broken C-C in CSCC(C)(C)C 357.7, O-H in O 496.4; formed C-O in CSCC(C)(C)O 400.6, C-H in C 438.0; ΔH 854.1 - 838.6 = 15.5 kJ/mol

C=CC1CCN(C(=O)OC)C1 + O → COC(=O)O + C=CC1CCNC1; broken C-N in C=CC1CCN(C(=O)OC)C1 402.4, O-H in O 496.4; formed C-O in COC(=O)O 468.3, N-H in C=CC1CCNC1 381.3; ΔH 898.8 - 849.6 = 49.2 kJ/mol